Calculated conformers (gas phase, atoms numbered as in the SMILES, hydrogens last, machine-learned potential, ±0.4 kJ/mol)

C=C/C(=C/C)C1CC1

conformer: shape | ΔE (kJ/mol)
1: C1-C2-C3-C4 -175°; C2-C3-C6-C7 133° | 0.0
2: C1-C2-C3-C4 39°; C2-C3-C6-C7 47° | 11.8
3: C1-C2-C3-C4 176°; C2-C3-C6-C7 139° | 15.3
4: C1-C2-C3-C4 40°; C2-C3-C6-C7 -143° | 23.6

C=C/C(=C\C)C1CC1

1: C1-C2-C3-C4 177°; C2-C3-C6-C7 151° | 0.0
2: C1-C2-C3-C4 46°; C2-C3-C6-C7 80° | 12.2

COc1cocc1Br

conformer: shape; ΔE (kJ/mol)
1: C1-O2-C3-C4 0°; 0.0
2: C1-O2-C3-C4 -108°; 8.6

CC(=O)C[C@@H]1C(=O)OC[C@@H]1[N+](=O)[O-]

conformer: shape | ΔE (kJ/mol)
1: C1-C2-C4-C5 -165°; C2-C4-C5-C6 -170°; C9-C10-N11-O12 155° | 0.0
2: C1-C2-C4-C5 143°; C2-C4-C5-C6 -75°; C9-C10-N11-O12 143° | 7.6
3: C1-C2-C4-C5 179°; C2-C4-C5-C6 66°; C9-C10-N11-O12 -163° | 9.3

CC(C)(C)COC(=O)[C@@H](N)CN

1: C1-C2-C5-O6 -62°; C2-C5-O6-C7 -176°; C5-O6-C7-O8 -2°; O6-C7-C9-N10 162°; C7-C9-N10-H25 -75° | 0.0
2: C1-C2-C5-O6 178°; C2-C5-O6-C7 102°; C5-O6-C7-O8 3°; O6-C7-C9-N10 34°; C7-C9-N10-H25 -46° | 0.3
3: C1-C2-C5-O6 -61°; C2-C5-O6-C7 107°; C5-O6-C7-O8 0°; O6-C7-C9-N10 165°; C7-C9-N10-H25 36° | 1.9
4: C1-C2-C5-O6 -61°; C2-C5-O6-C7 104°; C5-O6-C7-O8 3°; O6-C7-C9-N10 54°; C7-C9-N10-H25 -59° | 7.3
5: C1-C2-C5-O6 -62°; C2-C5-O6-C7 -179°; C5-O6-C7-O8 0°; O6-C7-C9-N10 -158°; C7-C9-N10-H25 -34° | 8.5

CNc1nsc(C#Cc2ncnc(N)c2C(=O)[C@@H]2O[C@@]2(Br)NO)n1

1: C1-N2-C3-N4 168°; N12-C13-N14-H30 -1°; C13-C15-C16-O17 -3°; C15-C16-C18-O19 177°; O19-C20-N22-O23 179°; hydrogen bond N14-H···O17 1.86 Å; hydrogen bond O23-H···N24 1.84 Å | 0.0
2: C1-N2-C3-N4 12°; N12-C13-N14-H30 -172°; C13-C15-C16-O17 -20°; C15-C16-C18-O19 -43°; O19-C20-N22-O23 62°; hydrogen bond N14-H···O17 1.93 Å; hydrogen bond O23-H···N24 1.95 Å | 5.6
3: C1-N2-C3-N4 163°; N12-C13-N14-H30 -2°; C13-C15-C16-O17 -31°; C15-C16-C18-O19 -24°; O19-C20-N22-O23 -81°; hydrogen bond N14-H···O17 2.04 Å | 20.8
4: C1-N2-C3-N4 -14°; N12-C13-N14-H30 -1°; C13-C15-C16-O17 3°; C15-C16-C18-O19 160°; O19-C20-N22-O23 174°; hydrogen bond N14-H···O17 1.87 Å | 22.2
5: C1-N2-C3-N4 -13°; N12-C13-N14-H30 -173°; C13-C15-C16-O17 -22°; C15-C16-C18-O19 -164°; O19-C20-N22-O23 150°; hydrogen bond N14-H···O17 1.93 Å | 29.7